Computed positions (Å), displacements from the relaxed shape (Å), forces (meV/Å, ±9) and work on the way back, half of force times distance (meV), a distorted molecule. Atoms in the order of the SMILES, hydrogens last

CCN(C)[N+](=O)[O-]

atom x y z dx dy dz Fx Fy Fz work
C1 -1.101 -1.137 0.666 0.000 0.000 0.000 -27 -22 -72 0
C2 -0.644 0.303 0.836 0.000 0.000 0.000 -997 -656 -3371 0
N3 0.470 0.667 -0.036 0.000 0.000 0.000 39 13 -110 0
C4 0.227 0.800 -1.462 0.000 0.000 0.000 7 32 28 0
N5 1.676 0.087 0.282 0.000 0.000 0.000 -37 3 27 0
O6 2.520 0.046 -0.602 0.000 0.000 0.000 13 -6 -2 0
O7 1.825 -0.306 1.431 0.000 0.000 0.000 -32 22 -25 0
H8 -0.290 -1.823 0.902 0.000 0.000 0.000 -1 6 1 0
H9 -1.439 -1.328 -0.352 0.000 0.000 0.000 1 -6 23 0
H10 -1.928 -1.345 1.342 0.000 0.000 0.000 -9 4 -3 0
H11 -0.363 0.480 1.778 -0.024 -0.015 -0.081 1073 649 3580 163
H12 -1.441 1.000 0.586 0.000 0.000 0.000 -32 -6 -53 0
H13 0.214 -0.164 -1.971 0.000 0.000 0.000 2 -20 -12 0
H14 -0.740 1.284 -1.569 0.000 0.000 0.000 4 -9 -5 0
H15 0.993 1.422 -1.910 0.000 0.000 0.000 -5 -3 -3 0

Sum of the work: 163 meV. Energy above the relaxed shape: 151 meV